Enthalpies of isomers, calculated (isolated molecules, 298.15 K)

C11H21NO2S (±3 kJ/mol)

isomer: ΔH relative to the lowest isomer listed (kJ/mol)
C[C@H](CCO)[C@@H]1CC[C@H](C(N)=O)CSC1: 0
O=S(=O)(NC1CCCC1)C1CCCCC1: 17
CN(C)[C@H]1COC[C@@]2(O)SCC[C@@]2(C)C1: 124
ON[C@H]1CCC[C@@H](CO[C@@H]2CCCS2)C1: 185

C7H11F3S (±0.9 kJ/mol)

CS[C@H]1CC[C@H](C(F)(F)F)C1: 0
CS[C@H]1CC[C@@H](C(F)(F)F)C1: 2

C11H15N3O (±1 kJ/mol)

c1cnc(C[C@H]2O[C@@H]3CCNC[C@@H]32)cn1: 0
c1cnc(C[C@H]2O[C@H]3CCNC[C@@H]23)cn1: 12
c1cnc(C[C@H]2O[C@H]3CCNC[C@H]23)cn1: 47
c1cnc(C[C@H]2O[C@@H]3CCNC[C@H]32)cn1: 54

C12H17NO2 (±1 kJ/mol)

COc1ccc([C@H](O)/C=C/N(C)C)cc1: 0
COc1ccc([C@H](O)/C=C\N(C)C)cc1: 16

C11H14O2S (±1 kJ/mol)

Cc1ccc(/C=C/[C@H](O)[S@@](C)=O)cc1: 0
Cc1ccc(/C=C/[C@H](O)[S@](C)=O)cc1: 4
Cc1ccc(/C=C\[C@H](O)[S@@](C)=O)cc1: 7
Cc1ccc(/C=C\[C@H](O)[S@](C)=O)cc1: 12

C10H11NO2 (±1 kJ/mol)

CC(=O)[C@H]1N[C@@H]1Oc1ccccc1: 0
CC(=O)[C@H]1N[C@H]1Oc1ccccc1: 8